# Calculated bond strengths (isolated molecules, 298.15 K, ±0.5 kcal/mol)

## CN(C)c1nccc(F)n1

{"bond": "C-N", "radicals_formed": "[CH3] + C[N]c1nccc(F)n1", "bond_dissociation_enthalpy_kcal_per_mol": 84.3}
{"bond": "C-H", "radicals_formed": "[CH2]N(C)c1nccc(F)n1 + [H]", "bond_dissociation_enthalpy_kcal_per_mol": 91.5}
{"bond": "C-N", "radicals_formed": "C[N]C + Fc1ccn[c]n1", "bond_dissociation_enthalpy_kcal_per_mol": 105.0}
{"bond": "C-H", "radicals_formed": "CN(C)c1n[c]cc(F)n1 + [H]", "bond_dissociation_enthalpy_kcal_per_mol": 107.0}
{"bond": "C-H", "radicals_formed": "CN(C)c1nc[c]c(F)n1 + [H]", "bond_dissociation_enthalpy_kcal_per_mol": 117.8}
{"bond": "C-F", "radicals_formed": "CN(C)c1n[c]ccn1 + [F]", "bond_dissociation_enthalpy_kcal_per_mol": 126.3}

## CN(C)c1nccc(N)n1

{"bond": "C-N", "radicals_formed": "[CH3] + C[N]c1nccc(N)n1", "bond_dissociation_enthalpy_kcal_per_mol": 83.0}
{"bond": "C-H", "radicals_formed": "[CH2]N(C)c1nccc(N)n1 + [H]", "bond_dissociation_enthalpy_kcal_per_mol": 91.0}
{"bond": "N-H", "radicals_formed": "CN(C)c1nccc([NH])n1 + [H]", "bond_dissociation_enthalpy_kcal_per_mol": 99.6}
{"bond": "C-N", "radicals_formed": "C[N]C + Nc1ccn[c]n1", "bond_dissociation_enthalpy_kcal_per_mol": 102.2}
{"bond": "C-N", "radicals_formed": "CN(C)c1n[c]ccn1 + [NH2]", "bond_dissociation_enthalpy_kcal_per_mol": 106.1}
{"bond": "C-H", "radicals_formed": "CN(C)c1n[c]cc(N)n1 + [H]", "bond_dissociation_enthalpy_kcal_per_mol": 106.3}
{"bond": "C-H", "radicals_formed": "CN(C)c1nc[c]c(N)n1 + [H]", "bond_dissociation_enthalpy_kcal_per_mol": 115.7}

## CN(C)c1nccc(O)n1

{"bond": "C-N", "radicals_formed": "[CH3] + C[N]c1nccc(O)n1", "bond_dissociation_enthalpy_kcal_per_mol": 82.9}
{"bond": "C-H", "radicals_formed": "[CH2]N(C)c1nccc(O)n1 + [H]", "bond_dissociation_enthalpy_kcal_per_mol": 91.2}
{"bond": "O-H", "radicals_formed": "CN(C)c1nccc([O])n1 + [H]", "bond_dissociation_enthalpy_kcal_per_mol": 99.4}
{"bond": "C-N", "radicals_formed": "C[N]C + Oc1ccn[c]n1", "bond_dissociation_enthalpy_kcal_per_mol": 103.3}
{"bond": "C-H", "radicals_formed": "CN(C)c1n[c]cc(O)n1 + [H]", "bond_dissociation_enthalpy_kcal_per_mol": 106.9}
{"bond": "C-O", "radicals_formed": "CN(C)c1n[c]ccn1 + [OH]", "bond_dissociation_enthalpy_kcal_per_mol": 115.3}
{"bond": "C-H", "radicals_formed": "CN(C)c1nc[c]c(O)n1 + [H]", "bond_dissociation_enthalpy_kcal_per_mol": 117.5}

## CN(C)c1nccc(S)n1

{"bond": "C-N", "radicals_formed": "[CH3] + C[N]c1nccc(S)n1", "bond_dissociation_enthalpy_kcal_per_mol": 83.4}
{"bond": "C-S", "radicals_formed": "CN(C)c1n[c]ccn1 + [SH]", "bond_dissociation_enthalpy_kcal_per_mol": 84.5}
{"bond": "S-H", "radicals_formed": "CN(C)c1nccc([S])n1 + [H]", "bond_dissociation_enthalpy_kcal_per_mol": 88.3}
{"bond": "C-H", "radicals_formed": "[CH2]N(C)c1nccc(S)n1 + [H]", "bond_dissociation_enthalpy_kcal_per_mol": 91.2}
{"bond": "C-N", "radicals_formed": "C[N]C + Sc1ccn[c]n1", "bond_dissociation_enthalpy_kcal_per_mol": 103.4}
{"bond": "C-H", "radicals_formed": "CN(C)c1n[c]cc(S)n1 + [H]", "bond_dissociation_enthalpy_kcal_per_mol": 106.2}
{"bond": "C-H", "radicals_formed": "CN(C)c1nc[c]c(S)n1 + [H]", "bond_dissociation_enthalpy_kcal_per_mol": 116.3}

## CN(C)c1ncccn1

{"bond": "C-N", "radicals_formed": "[CH3] + C[N]c1ncccn1", "bond_dissociation_enthalpy_kcal_per_mol": 83.1}
{"bond": "C-H", "radicals_formed": "[CH2]N(C)c1ncccn1 + [H]", "bond_dissociation_enthalpy_kcal_per_mol": 91.1}
{"bond": "C-N", "radicals_formed": "C[N]C + [c]1ncccn1", "bond_dissociation_enthalpy_kcal_per_mol": 102.9}
{"bond": "C-H", "radicals_formed": "CN(C)c1n[c]ccn1 + [H]", "bond_dissociation_enthalpy_kcal_per_mol": 105.5}
{"bond": "C-H", "radicals_formed": "CN(C)c1nc[c]cn1 + [H]", "bond_dissociation_enthalpy_kcal_per_mol": 115.8}

## COC(=O)c1ccnc(F)n1

{"bond": "C-O", "radicals_formed": "[CH3] + [O]C(=O)c1ccnc(F)n1", "bond_dissociation_enthalpy_kcal_per_mol": 89.7}
{"bond": "C-C", "radicals_formed": "CO[C]=O + Fc1n[c]ccn1", "bond_dissociation_enthalpy_kcal_per_mol": 99.4}
{"bond": "C-H", "radicals_formed": "[CH2]OC(=O)c1ccnc(F)n1 + [H]", "bond_dissociation_enthalpy_kcal_per_mol": 99.5}
{"bond": "C-O", "radicals_formed": "C[O] + O=[C]c1ccnc(F)n1", "bond_dissociation_enthalpy_kcal_per_mol": 102.1}
{"bond": "C-H", "radicals_formed": "COC(=O)c1c[c]nc(F)n1 + [H]", "bond_dissociation_enthalpy_kcal_per_mol": 108.6}
{"bond": "C-H", "radicals_formed": "COC(=O)c1[c]cnc(F)n1 + [H]", "bond_dissociation_enthalpy_kcal_per_mol": 117.9}
{"bond": "C-F", "radicals_formed": "COC(=O)c1ccn[c]n1 + [F]", "bond_dissociation_enthalpy_kcal_per_mol": 129.3}